Geometry of CP(C)CO/C=C/C(F)F, C6H11F2OP, calculated (gas phase, Å, at the energy minimum)

21
C6H11F2OP
H -1.551 1.163 -1.374
F -1.854 4.091 0.759
H -0.192 -0.511 1.539
O -0.187 0.016 -0.463
F -3.418 2.695 1.339
H -0.164 -3.220 0.562
C 2.576 -1.102 -0.960
C -2.384 2.869 0.465
C 0.520 -0.263 0.746
H 1.078 0.625 1.058
C -1.071 1.027 -0.414
C 0.561 -2.902 -0.187
H 3.250 -1.891 -1.290
H -2.802 2.919 -0.540
H 1.138 -3.777 -0.485
H -0.922 1.707 1.605
H 1.885 -0.857 -1.764
C -1.373 1.804 0.630
H 0.034 -2.505 -1.053
H 3.178 -0.225 -0.723
P 1.697 -1.665 0.549

Rotational constants (GHz): 2.952, 0.369, 0.355